**Electron affinities of radicals, calculated (isolated molecules, 298.15 K, from a machine-learned potential, ±0.6 kcal/mol)**

| radical | anion | electron affinity (kcal/mol) |
| --- | --- | --- |
| [CH2]C(=O)OC(C=C)COC | C=CC(COC)OC([CH2-])=O | 44.6 |
| C=CC(Cc1ccccc1)OC(=O)[CH]C(=C)C | C=CC(Cc1ccccc1)OC(=O)[CH-]C(=C)C | 45.6 |
| C=CC(Cc1ccccc1)OC(=O)[CH]CC(=O)O | C=CC(Cc1ccccc1)OC(=O)[CH-]CC(=O)O | 61.7 |
| C=CC(Cc1ccccc1)OC(=O)C[CH]C(=O)O | C=CC(Cc1ccccc1)OC(=O)C[CH-]C(=O)O | 49.3 |
| C=CC(Cc1ccccc1)OC(=O)CCC([O])=O | C=CC(Cc1ccccc1)OC(=O)CCC(=O)[O-] | 86.4 |
| C=CC(Cl)OC(=O)[CH]C | C=CC(Cl)OC(=O)[CH-]C | 48.0 |
| C=CC(Cl)OC(=O)[CH]NC(C)=O | C=CC(Cl)OC(=O)[CH-]NC(C)=O | 49.3 |
| C=CC(Cl)OC(=O)C[N]C(C)=O | C=CC(Cl)OC(=O)C[N-]C(C)=O | 74.3 |
| [CH2]C(=O)NCC(=O)OC(Cl)C=C | C=CC(Cl)OC(=O)CNC([CH2-])=O | 47.5 |
| C=CC(Cl)OC(=O)[CH]c1cccs1 | C=CC(Cl)OC(=O)[CH-]c1cccs1 | 53.7 |